**Conformers, computed (isolated molecules, atoms numbered as in the SMILES, hydrogens last, from a machine-learned potential, ±0.004 eV)**

C#CC/C(=C/C=C)C(=O)C#N:

conformer: shape | energy above the lowest (eV)
- 1: C2-C3-C4-C5 -1°; C4-C5-C6-C7 179°; C3-C4-C8-O9 0° | 0.000
- 2: C2-C3-C4-C5 0°; C4-C5-C6-C7 -180°; C3-C4-C8-O9 177° | 0.025
- 3: C2-C3-C4-C5 114°; C4-C5-C6-C7 180°; C3-C4-C8-O9 163° | 0.060
- 4: C2-C3-C4-C5 106°; C4-C5-C6-C7 -180°; C3-C4-C8-O9 -9° | 0.073

C#CC/C(=C\C=C)C(=O)C#N:

- 1: C2-C3-C4-C5 -71°; C4-C5-C6-C7 -179°; C3-C4-C8-O9 1° | 0.000
- 2: C2-C3-C4-C5 95°; C4-C5-C6-C7 -36°; C3-C4-C8-O9 0° | 0.110
- 3: C2-C3-C4-C5 99°; C4-C5-C6-C7 179°; C3-C4-C8-O9 176° | 0.134
- 4: C2-C3-C4-C5 113°; C4-C5-C6-C7 49°; C3-C4-C8-O9 -7° | 0.211
- 5: C2-C3-C4-C5 98°; C4-C5-C6-C7 -38°; C3-C4-C8-O9 174° | 0.231

O=C(NCC1CC1)OCF:

- 1: O1-C2-N3-C4 -170°; C2-N3-C4-C5 -171°; N3-C4-C5-C6 -149°; O1-C2-O8-C9 7°; C2-O8-C9-F10 89° | 0.000
- 2: O1-C2-N3-C4 -167°; C2-N3-C4-C5 88°; N3-C4-C5-C6 -152°; O1-C2-O8-C9 9°; C2-O8-C9-F10 88° | 0.003
- 3: O1-C2-N3-C4 9°; C2-N3-C4-C5 91°; N3-C4-C5-C6 -80°; O1-C2-O8-C9 1°; C2-O8-C9-F10 -177° | 0.021
- 4: O1-C2-N3-C4 11°; C2-N3-C4-C5 87°; N3-C4-C5-C6 82°; O1-C2-O8-C9 1°; C2-O8-C9-F10 -179° | 0.028
- 5: O1-C2-N3-C4 6°; C2-N3-C4-C5 -160°; N3-C4-C5-C6 -152°; O1-C2-O8-C9 0°; C2-O8-C9-F10 -177° | 0.033

CSCc1conc1OC(F)(F)F:

- 1: C1-S2-C3-C4 -65°; S2-C3-C4-C5 103°; N7-C8-O9-C10 -4°; C8-O9-C10-F11 -179° | 0.000
- 2: C1-S2-C3-C4 60°; S2-C3-C4-C5 78°; N7-C8-O9-C10 -1°; C8-O9-C10-F11 62° | 0.007
- 3: C1-S2-C3-C4 171°; S2-C3-C4-C5 89°; N7-C8-O9-C10 0°; C8-O9-C10-F11 61° | 0.046